Enthalpies of isomers, calculated (isolated molecules, 298.15 K):

C12H9NO4 (±0.7 kcal/mol):

isomer: enthalpy above the lowest of these (kcal/mol)
N#Cc1ccc(C(=O)CC(=O)CC(=O)O)cc1: 0.0
O=C1NC(=O)[C@@H](c2ccco2)[C@@H]1c1ccco1: 13.7
CC(=O)Oc1ccc2cccc([N+](=O)[O-])c2c1: 56.2
COC(=O)c1ccc2cccc([N+](=O)[O-])c2c1: 56.3
CC(=O)c1ccc(-c2ccc([N+](=O)[O-])cc2)o1: 73.4
C#CC(=O)CCC(=O)c1ccc([N+](=O)[O-])cc1: 111.2

C11H12N2O3S (±0.7 kcal/mol):

CC(=O)Nc1ccc2c(S(C)(=O)=O)c[nH]c2c1: 0.0
CC(=O)Nc1cccc2cc(S(C)(=O)=O)[nH]c12: 1.4
CC(=O)Nc1c[nH]c2cc(S(C)(=O)=O)ccc12: 1.9
N#C[C@@H]1CCCc2ccc(S(N)(=O)=O)c(O)c21: 7.1
Nc1cccc2ccc(CO)c(S(N)(=O)=O)c12: 12.7
NS(=O)(=O)c1ccc2cc(CCO)ccc2n1: 13.5
COc1cnc2c(N)c(S(C)(=O)=O)ccc2c1: 13.9
CC(=O)Nc1c(O)cc(S)nc1C#CCCO: 32.1
COc1ccc(-c2cc(S(C)(=O)=O)[nH]n2)cc1: 39.4
CO[C@@H]1C[C@@]1(C)OC(=O)c1c(C#N)nsc1C: 47.7
CSc1nc([N+](=O)[O-])c(C=O)cc1CC1CC1: 100.3

C14H29N3O2 (±0.3 kcal/mol):

O[C@@H]1CCCCC[C@@H]([C@@H](O)NCC2CNCNC2)C1: 0.0
O[C@@H]1CCCCC[C@H]([C@H](O)NCC2CNCNC2)C1: 2.4
O[C@@H]1CCCCC[C@H]([C@@H](O)NCC2CNCNC2)C1: 3.0
O[C@@H]1CCCCC[C@@H]([C@H](O)NCC2CNCNC2)C1: 3.3

C12H14O (±0.2 kcal/mol):

Cc1ccc([C@@H]2C[C@H]2[C@@H]2CO2)cc1: 0.0
Cc1ccc([C@@H]2C[C@H]2[C@H]2CO2)cc1: 0.9
Cc1ccc([C@@H]2C[C@@H]2[C@H]2CO2)cc1: 1.2
Cc1ccc([C@@H]2C[C@@H]2[C@@H]2CO2)cc1: 1.7

C5H7ClO4 (±0.5 kcal/mol):

CC(=O)COC(=O)[C@@H](O)Cl: 0.0
CC(=O)[C@@H](O)C(=O)OCCl: 1.4
O=C(OCCl)OC[C@@H]1CO1: 27.6

C9H10O (±0.2 kcal/mol):

C#C[C@@H]1C[C@@H]1/C=C/[C@H]1CO1: 0.0
C#C[C@@H]1C[C@H]1/C=C/[C@@H]1CO1: 0.3
C#C[C@@H]1C[C@@H]1/C=C\[C@H]1CO1: 1.5
C#C[C@@H]1C[C@@H]1/C=C\[C@@H]1CO1: 1.6

C5H10O2S (±0.18 kcal/mol):

C[C@@H](CC=O)[S@@](C)=O: 0.0
C[C@@H](CC=O)[S@](C)=O: 0.2

C6H12O2Si (±0.19 kcal/mol):

COC(=O)[C@@H]1CC[C@H]1[SiH3]: 0.0
COC(=O)[C@@H]1CC[C@@H]1[SiH3]: 0.3